## Computed isomers of C6H8O (gas phase, 298.15 K, ±0.7 kJ/mol)

isomer: ΔH relative to the lowest isomer listed (kJ/mol)
C/C=C/C=C/C=O: 0
C/C=C\C=C\C=O: 6
C/C=C/C=C\C=O: 11
C/C=C\C=C/C=O: 18